Computed conformers (gas phase, atoms numbered as in the SMILES, hydrogens last, machine-learned potential, ±0.4 kJ/mol)

**CC(C)(C)NC(=O)[C@H]1CCCCC[C@@H]1OC(F)(F)F**

| conformer | shape | ΔE (kJ/mol) |
| --- | --- | --- |
| 1 | C1-C2-N5-C6 -179°; C2-N5-C6-O7 -4°; N5-C6-C8-C9 119°; C13-C14-O15-C16 103°; C14-O15-C16-F17 -177° | 0.00 |
| 2 | C1-C2-N5-C6 -59°; C2-N5-C6-O7 -4°; N5-C6-C8-C9 123°; C13-C14-O15-C16 101°; C14-O15-C16-F17 -178° | 1.87 |
| 3 | C1-C2-N5-C6 179°; C2-N5-C6-O7 1°; N5-C6-C8-C9 60°; C13-C14-O15-C16 123°; C14-O15-C16-F17 -61° | 7.46 |
| 4 | C1-C2-N5-C6 -180°; C2-N5-C6-O7 -1°; N5-C6-C8-C9 -60°; C13-C14-O15-C16 105°; C14-O15-C16-F17 -177° | 14.55 |

**NC[C@H]1ONC[C@H]1OCc1ccccc1[C@H](O)[C@]1(F)CCCCO1**

| conformer | shape | ΔE (kJ/mol) |
| --- | --- | --- |
| 1 | H25-N1-C2-C3 -52°; N1-C2-C3-O4 58°; C6-C7-O8-C9 -70°; C7-O8-C9-C10 84°; O8-C9-C10-C11 -124°; C16 on C18 equatorial; F19 on C18 axial; hydrogen bond O17-H···O8 1.84 Å | 0.00 |
| 2 | H25-N1-C2-C3 -177°; N1-C2-C3-O4 68°; C6-C7-O8-C9 -80°; C7-O8-C9-C10 -170°; O8-C9-C10-C11 -72°; C16 on C18 equatorial; F19 on C18 axial; hydrogen bond O17-H···O24 2.24 Å | 10.09 |
| 3 | H25-N1-C2-C3 62°; N1-C2-C3-O4 59°; C6-C7-O8-C9 -87°; C7-O8-C9-C10 -72°; O8-C9-C10-C11 -50° | 13.10 |
| 4 | H25-N1-C2-C3 -56°; N1-C2-C3-O4 61°; C6-C7-O8-C9 -90°; C7-O8-C9-C10 64°; O8-C9-C10-C11 -90°; C16 on C18 equatorial; F19 on C18 axial; hydrogen bond O17-H···O24 2.17 Å | 24.52 |